## Reaction enthalpies from bond strengths, calculated (isolated molecules, 298.15 K, bond dissociation enthalpies in kcal/mol, ±0.5 kcal/mol)

COCC=CCC(C)=O + OO (hydrogen peroxide) -> COO (methyl hydroperoxide) + CC(=O)CC=CCO: ΔH -3.2 kcal/mol
  broken: O-C in COCC=CCC(C)=O 70.7, O-O in OO (hydrogen peroxide) 50.1
  formed: O-O in COO (methyl hydroperoxide) 44.1, C-O in CC(=O)CC=CCO 79.9